Calculated positions (Å) and forces (eV/Å, ±0.009), distorted molecules. Atoms in the order of the SMILES, hydrogens last

**C=C[C@H](O)CC(=O)O**

Energy above the relaxed shape: 9.168 eV

atom x y z Fx Fy Fz
C1 0.481 -0.995 2.603 -9.908 -4.578 -2.139
C2 -0.426 -0.651 1.651 -3.979 -0.532 -0.884
C3 -0.297 0.366 0.572 7.659 0.393 -1.781
O4 -1.164 1.380 0.374 -0.546 -19.617 32.802
C5 0.097 -0.412 -0.872 -3.580 -0.367 4.241
C6 0.375 0.682 -1.809 0.726 -23.390 -4.409
O7 0.385 1.714 -1.832 -0.148 22.087 0.785
O8 0.777 -0.047 -3.218 -0.857 -1.168 3.919
H9 1.229 -0.436 2.721 6.256 3.715 1.533
H10 -0.124 -1.751 3.185 2.288 0.649 0.290
H11 -1.600 -1.200 1.506 3.598 1.195 0.882
H12 0.940 0.833 0.820 -3.208 -0.716 -0.390
H13 -1.193 1.750 -0.218 -0.600 18.926 -31.426
H14 -0.887 -1.049 -0.882 1.718 1.240 -1.508
H15 0.896 -1.118 -0.689 0.293 0.260 -0.276
H16 0.836 0.700 -3.753 0.285 1.900 -1.640

**O=[N+]([O-])[C@H]1C=CCCC1**

Energy above the relaxed shape: 0.153 eV

atom x y z Fx Fy Fz
O1 2.520 -0.317 -2.282 -0.029 0.002 0.000
N2 1.380 0.007 -1.982 0.032 -0.014 -0.005
O3 0.522 0.373 -2.769 -0.001 0.006 0.002
C4 1.001 -0.060 -0.523 0.003 -0.009 0.003
C5 0.531 1.294 -0.084 0.017 -0.001 -0.019
C6 -0.528 1.459 0.708 -0.031 -0.013 0.008
C7 -1.355 0.324 1.235 0.059 0.061 0.017
C8 -0.652 -1.016 1.060 2.306 2.676 -0.581
C9 -0.065 -1.131 -0.341 0.054 0.076 -0.004
H10 1.932 -0.338 -0.032 -0.016 0.001 0.001
H11 1.102 2.148 -0.425 -0.006 -0.008 0.005
H12 -0.815 2.463 0.991 -0.004 0.015 -0.003
H13 -1.585 0.500 2.288 0.004 -0.001 -0.003
H14 -2.316 0.314 0.713 -0.015 -0.002 -0.013
H15 0.149 -1.105 1.797 0.047 0.051 -0.009
H16 -1.289 -1.770 1.228 -2.413 -2.832 0.608
H17 -0.845 -0.965 -1.084 -0.009 -0.006 -0.006
H18 0.368 -2.116 -0.512 0.003 -0.005 -0.001

**C/C(O)=C\C#N**

Energy above the relaxed shape: 0.444 eV

atom x y z Fx Fy Fz
C1 -0.167 -1.331 0.152 -0.299 -0.136 -0.314
C2 -0.515 0.089 -0.162 2.781 -0.587 1.358
O3 -1.760 0.223 -0.497 -2.265 0.818 -0.881
C4 0.363 1.109 -0.017 -0.716 0.843 -0.728
C5 1.729 0.929 0.362 -9.844 1.225 -2.620
N6 2.777 0.795 0.629 9.479 -1.196 2.484
H7 -0.826 -1.697 0.948 0.292 0.114 -0.020
H8 0.887 -1.436 0.412 -0.257 -0.040 0.052
H9 -0.398 -1.943 -0.727 0.164 0.076 0.119
H10 -1.980 1.150 -0.682 0.109 -0.396 0.095
H11 0.012 2.120 -0.321 0.556 -0.721 0.456